# Enthalpies of isomers of C10H12FNO, computed (isolated molecules, 298.15 K, ±0.2 kcal/mol)

| isomer | relative enthalpy (kcal/mol) |
| --- | --- |
| COc1ccc(C/N=C/CF)cc1 | 0.0 |
| COc1ccc(C/N=C\CF)cc1 | 3.2 |